Bonds broken and formed (calculated, isolated molecules, 298.15 K, bond dissociation enthalpies in kJ/mol, from a machine-learned potential, ±2 kJ/mol)

O=C(NC1CCCCC1)c1ccccc1 + chlorine (ClCl) -> hydrogen chloride (Cl) + O=C(NC1CCCCC1Cl)c1ccccc1
Broken: H-C in O=C(NC1CCCCC1)c1ccccc1 416.2, Cl-Cl in chlorine (ClCl) 242.0
Formed: H-Cl in hydrogen chloride (Cl) 431.1, C-Cl in O=C(NC1CCCCC1Cl)c1ccccc1 364.1
ΔH = 658.2 - 795.2 = -137.0 kJ/mol

NC1CC(=O)NC1=O + ammonia (N) -> hydrazine (NN) + O=C1CCC(=O)N1
Broken: N-C in NC1CC(=O)NC1=O 336.9, N-H in ammonia (N) 448.6
Formed: N-N in hydrazine (NN) 273.5, C-H in O=C1CCC(=O)N1 397.3
ΔH = 785.5 - 670.8 = 114.7 kJ/mol